## Heats of reaction, computed (gas phase, 298.15 K, ±2 kJ/mol)

reaction	reaction enthalpy (kJ/mol)	Gibbs energy of reaction (kJ/mol)	log10 K
CNC(=O)CN(C)C + C (methane) = CN(C)C (trimethylamine) + CNC(C)=O (N-methylacetamide)	23	13	-2.3